## Computed bonds broken and formed (isolated molecules, 298.15 K, bond dissociation enthalpies in kJ/mol, ±1.9 kJ/mol)

COn1ccnn1 + O (water) → COO (methyl hydroperoxide) + c1c[nH]nn1; broken O-N in COn1ccnn1 252, O-H in O (water) 496; formed O-O in COO (methyl hydroperoxide) 184, N-H in c1c[nH]nn1 454; ΔH 748 - 638 = 110 kJ/mol